**Geometry of N#Cc1ccc([C@H](CN)CC=O)cc1, C11H12N2O, calculated (gas phase, Å, at the energy minimum)**

Rotational constants (GHz): 1.963, 0.294, 0.288

26
C11H12N2O
C -0.8519 0.4836 -1.6257
H -1.6761 -0.5195 0.5906
N -0.8855 0.2735 3.1125
C 0.0070 -1.6364 1.2477
H -0.9732 1.1984 -3.6503
C 1.0583 1.0354 -2.9789
H -1.0010 1.6542 1.4650
C 1.3606 0.2457 -0.7265
H -0.7278 0.9765 3.8209
N 2.0637 1.8604 -5.2216
C 1.9032 0.6901 -1.9221
C 1.6141 1.4922 -4.2197
H 0.9643 -1.4615 1.7408
H -0.4064 -2.9631 2.9863
C -0.4616 0.7635 1.8052
H -1.8765 0.0658 3.1108
H -1.9243 0.3974 -1.5127
H 2.9734 0.7713 -2.0453
C -0.3242 0.9322 -2.8289
C -0.9039 -2.3751 2.1979
H 2.0240 -0.0211 0.0854
O -2.1077 -2.3860 2.0958
H 0.5937 1.0354 1.8789
C -0.6116 -0.3318 0.7459
C -0.0225 0.1334 -0.5610
H 0.1919 -2.3145 0.4088